Tautomers (calculated, isolated molecules, 298.15 K, ±1.5 to 4 kJ/mol):

| tautomer A | tautomer B | ΔH (A to B) (kJ/mol) | ΔG (A to B) (kJ/mol) |
| --- | --- | --- | --- |
| N=C(O)C1CCC(O)=C(Cc2ccccc2)C1 | NC(=O)C1CCC(=O)C(Cc2ccccc2)C1 | -88 | -88 |
| NC(=O)C1CCC(O)=C(Cc2ccccc2)C1 | NC(=O)C1CCC(=O)C(Cc2ccccc2)C1 | -31 | -32 |
| NC(O)=C1CCC(=O)C(Cc2ccccc2)C1 | NC(=O)C1CCC(=O)C(Cc2ccccc2)C1 | -97 | -97 |
| N=C(O)C1CC=C(O)C(Cc2ccccc2)C1 | NC(=O)C1CCC(=O)C(Cc2ccccc2)C1 | -89 | -91 |
| O=[N+]([O-])C1CCCC(=C(O)O)C1 | O=C(O)C1CCCC([N+](=O)[O-])C1 | -103 | -99 |
| O=C(O)C1CCCC(=[N+]([O-])O)C1 | O=C(O)C1CCCC([N+](=O)[O-])C1 | -49 | -47 |
| [O-][N+](O)=C1CCCC(=C(O)O)C1 | O=C(O)C1CCCC([N+](=O)[O-])C1 | -146 | -148 |
| Cc1ccc(C(O)(C#N)C=[N+]([O-])O)cc1 | Cc1ccc(C(O)(C#N)C[N+](=O)[O-])cc1 | -52 | -52 |
| C=C(O)NC(C=[N+]([O-])O)CC=C(O)O | CC(=O)NC(CCC(=O)O)C[N+](=O)[O-] | -265 | -270 |
| CC(O)=NC(C=[N+]([O-])O)CCC(=O)O | CC(=O)NC(CCC(=O)O)C[N+](=O)[O-] | -97 | -101 |
| CC(O)=NC(CCC(=O)O)C[N+](=O)[O-] | CC(=O)NC(CCC(=O)O)C[N+](=O)[O-] | -51 | -53 |
| CC(=O)NC(CC=C(O)O)C[N+](=O)[O-] | CC(=O)NC(CCC(=O)O)C[N+](=O)[O-] | -94 | -96 |
| NCC=NOC(O)=CCc1ccccc1 | NCC=NOC(=O)CCc1ccccc1 | -94 | -94 |
| Cc1nc2cc(C(=N)O)ccc2[nH]1 | Cc1nc2ccc(C(N)=O)cc2[nH]1 | -50 | -51 |
| CC1=NC2=CC(C(N)=O)C=CC2=N1 | Cc1nc2ccc(C(N)=O)cc2[nH]1 | -140 | -139 |
| C=c1nc2c([nH]1)=CC(C(N)=O)C=C2 | Cc1nc2ccc(C(N)=O)cc2[nH]1 | -169 | -168 |
| Cc1nc2cc(C(N)=O)ccc2[nH]1 | Cc1nc2ccc(C(N)=O)cc2[nH]1 | -1 | -1 |
| CCOc1cc(Oc2cnnc(=NC(C)=O)[nH]2)c2ccccc2c1 | CCOc1cc(Oc2cnnc(NC(C)=O)n2)c2ccccc2c1 | -83 | -81 |
| C=C(O)Nc1nncc(Oc2cc(OCC)cc3ccccc23)n1 | CCOc1cc(Oc2cnnc(NC(C)=O)n2)c2ccccc2c1 | -77 | -77 |
| CCOc1cc(Oc2cn[nH]c(=NC(C)=O)n2)c2ccccc2c1 | CCOc1cc(Oc2cnnc(NC(C)=O)n2)c2ccccc2c1 | -26 | -25 |
| CCOc1cc(Oc2cnnc(N=C(C)O)n2)c2ccccc2c1 | CCOc1cc(Oc2cnnc(NC(C)=O)n2)c2ccccc2c1 | -62 | -60 |
| OCc1nc2cc(Cc3ccccc3)ccc2[nH]1 | OCc1nc2ccc(Cc3ccccc3)cc2[nH]1 | -1 | -1 |
| CC(C)OC(O)=C[N+](=O)[O-] | CC(C)OC(=O)C[N+](=O)[O-] | -42 | -47 |
| CC(C)OC(=O)C=[N+]([O-])O | CC(C)OC(=O)C[N+](=O)[O-] | -22 | -27 |
| CC(C)OC(O)=C=[N+]([O-])O | CC(C)OC(=O)C[N+](=O)[O-] | -269 | -266 |
| O=C(O)C1=CC(=Cc2ccccc2)NC=C1 | O=C(O)c1ccnc(Cc2ccccc2)c1 | -65 | -65 |
| COC(O)=CNCCN | COC(=O)CNCCN | -109 | -108 |
| C=CC=NOC(=C)O | C=CC=NOC(C)=O | -92 | -93 |